Bond strengths, calculated (isolated molecules, 298.15 K, machine-learned potential, ±3 kJ/mol)

**C=Cc1cc(-c2ccccc2)cc(C(C)(C)C)c1**

{"bond": "C-C", "radicals_formed": "C=Cc1cc([C](C)C)cc(-c2ccccc2)c1 + [CH3]", "bond_dissociation_enthalpy_kj_per_mol": 318}
{"bond": "C-C", "radicals_formed": "C=Cc1c[c]cc(-c2ccccc2)c1 + C[C](C)C", "bond_dissociation_enthalpy_kj_per_mol": 412}
{"bond": "C-H", "radicals_formed": "[CH2]C(C)(C)c1cc(C=C)cc(-c2ccccc2)c1 + [H]", "bond_dissociation_enthalpy_kj_per_mol": 427}
{"bond": "C-H", "radicals_formed": "C=[C]c1cc(-c2ccccc2)cc(C(C)(C)C)c1 + [H]", "bond_dissociation_enthalpy_kj_per_mol": 432}
{"bond": "C-H", "radicals_formed": "[CH]=Cc1cc(-c2ccccc2)cc(C(C)(C)C)c1 + [H]", "bond_dissociation_enthalpy_kj_per_mol": 464}
{"bond": "C-H", "radicals_formed": "C=Cc1[c]c(C(C)(C)C)cc(-c2ccccc2)c1 + [H]", "bond_dissociation_enthalpy_kj_per_mol": 464}
{"bond": "C-H", "radicals_formed": "C=Cc1cc(-c2ccccc2)[c]c(C(C)(C)C)c1 + [H]", "bond_dissociation_enthalpy_kj_per_mol": 466}
{"bond": "C-H", "radicals_formed": "C=Cc1[c]c(-c2ccccc2)cc(C(C)(C)C)c1 + [H]", "bond_dissociation_enthalpy_kj_per_mol": 470}
{"bond": "C-H", "radicals_formed": "C=Cc1cc(-c2[c]cccc2)cc(C(C)(C)C)c1 + [H]", "bond_dissociation_enthalpy_kj_per_mol": 471}
{"bond": "C-H", "radicals_formed": "C=Cc1cc(-c2c[c]ccc2)cc(C(C)(C)C)c1 + [H]", "bond_dissociation_enthalpy_kj_per_mol": 471}
{"bond": "C-H", "radicals_formed": "C=Cc1cc(-c2cc[c]cc2)cc(C(C)(C)C)c1 + [H]", "bond_dissociation_enthalpy_kj_per_mol": 472}
{"bond": "C-C", "radicals_formed": "[CH]=C + CC(C)(C)c1c[c]cc(-c2ccccc2)c1", "bond_dissociation_enthalpy_kj_per_mol": 484}
{"bond": "C-C", "radicals_formed": "C=Cc1c[c]cc(C(C)(C)C)c1 + [c]1ccccc1", "bond_dissociation_enthalpy_kj_per_mol": 493}

**C=Cc1cc(Br)cc(C2CC2)c1**

{"bond": "C-Br", "radicals_formed": "C=Cc1c[c]cc(C2CC2)c1 + [Br]", "bond_dissociation_enthalpy_kj_per_mol": 344}
{"bond": "C-H", "radicals_formed": "C=Cc1cc(Br)cc([C]2CC2)c1 + [H]", "bond_dissociation_enthalpy_kj_per_mol": 409}
{"bond": "C-H", "radicals_formed": "C=[C]c1cc(Br)cc(C2CC2)c1 + [H]", "bond_dissociation_enthalpy_kj_per_mol": 434}
{"bond": "C-H", "radicals_formed": "C=Cc1cc(Br)cc(C2[CH]C2)c1 + [H]", "bond_dissociation_enthalpy_kj_per_mol": 453}
{"bond": "C-H", "radicals_formed": "[CH]=Cc1cc(Br)cc(C2CC2)c1 + [H]", "bond_dissociation_enthalpy_kj_per_mol": 465}
{"bond": "C-H", "radicals_formed": "C=Cc1[c]c(C2CC2)cc(Br)c1 + [H]", "bond_dissociation_enthalpy_kj_per_mol": 470}
{"bond": "C-C", "radicals_formed": "C=Cc1c[c]cc(Br)c1 + [CH]1CC1", "bond_dissociation_enthalpy_kj_per_mol": 473}
{"bond": "C-H", "radicals_formed": "C=Cc1cc(Br)[c]c(C2CC2)c1 + [H]", "bond_dissociation_enthalpy_kj_per_mol": 476}
{"bond": "C-H", "radicals_formed": "C=Cc1[c]c(Br)cc(C2CC2)c1 + [H]", "bond_dissociation_enthalpy_kj_per_mol": 476}
{"bond": "C-C", "radicals_formed": "[CH]=C + Brc1c[c]cc(C2CC2)c1", "bond_dissociation_enthalpy_kj_per_mol": 485}

**C=Cc1cc(C(=O)O)cc(C(F)(F)F)c1**

{"bond": "C-H", "radicals_formed": "C=[C]c1cc(C(=O)O)cc(C(F)(F)F)c1 + [H]", "bond_dissociation_enthalpy_kj_per_mol": 434}
{"bond": "C-C", "radicals_formed": "C=Cc1c[c]cc(C(F)(F)F)c1 + O=[C]O", "bond_dissociation_enthalpy_kj_per_mol": 446}
{"bond": "C-C", "radicals_formed": "C=Cc1c[c]cc(C(=O)O)c1 + F[C](F)F", "bond_dissociation_enthalpy_kj_per_mol": 460}
{"bond": "C-O", "radicals_formed": "C=Cc1cc([C]=O)cc(C(F)(F)F)c1 + [OH]", "bond_dissociation_enthalpy_kj_per_mol": 461}
{"bond": "O-H", "radicals_formed": "C=Cc1cc(C([O])=O)cc(C(F)(F)F)c1 + [H]", "bond_dissociation_enthalpy_kj_per_mol": 462}
{"bond": "C-H", "radicals_formed": "[CH]=Cc1cc(C(=O)O)cc(C(F)(F)F)c1 + [H]", "bond_dissociation_enthalpy_kj_per_mol": 465}
{"bond": "C-H", "radicals_formed": "C=Cc1[c]c(C(F)(F)F)cc(C(=O)O)c1 + [H]", "bond_dissociation_enthalpy_kj_per_mol": 476}
{"bond": "C-H", "radicals_formed": "C=Cc1[c]c(C(=O)O)cc(C(F)(F)F)c1 + [H]", "bond_dissociation_enthalpy_kj_per_mol": 480}
{"bond": "C-H", "radicals_formed": "C=Cc1cc(C(=O)O)[c]c(C(F)(F)F)c1 + [H]", "bond_dissociation_enthalpy_kj_per_mol": 484}
{"bond": "C-C", "radicals_formed": "[CH]=C + O=C(O)c1c[c]cc(C(F)(F)F)c1", "bond_dissociation_enthalpy_kj_per_mol": 489}
{"bond": "C-F", "radicals_formed": "C=Cc1cc([C](F)F)cc(C(=O)O)c1 + [F]", "bond_dissociation_enthalpy_kj_per_mol": 498}

**C=Cc1cc(C(=O)OC)cc(C(C)(C)C)c1**

{"bond": "C-C", "radicals_formed": "C=Cc1cc([C](C)C)cc(C(=O)OC)c1 + [CH3]", "bond_dissociation_enthalpy_kj_per_mol": 319}
{"bond": "C-O", "radicals_formed": "C=Cc1cc(C([O])=O)cc(C(C)(C)C)c1 + [CH3]", "bond_dissociation_enthalpy_kj_per_mol": 365}
{"bond": "C-C", "radicals_formed": "C=Cc1c[c]cc(C(=O)OC)c1 + C[C](C)C", "bond_dissociation_enthalpy_kj_per_mol": 414}
{"bond": "C-H", "radicals_formed": "[CH2]OC(=O)c1cc(C=C)cc(C(C)(C)C)c1 + [H]", "bond_dissociation_enthalpy_kj_per_mol": 415}
{"bond": "C-O", "radicals_formed": "C=Cc1cc([C]=O)cc(C(C)(C)C)c1 + C[O]", "bond_dissociation_enthalpy_kj_per_mol": 420}
{"bond": "C-H", "radicals_formed": "[CH2]C(C)(C)c1cc(C=C)cc(C(=O)OC)c1 + [H]", "bond_dissociation_enthalpy_kj_per_mol": 428}
{"bond": "C-H", "radicals_formed": "C=[C]c1cc(C(=O)OC)cc(C(C)(C)C)c1 + [H]", "bond_dissociation_enthalpy_kj_per_mol": 433}
{"bond": "C-C", "radicals_formed": "C=Cc1c[c]cc(C(C)(C)C)c1 + CO[C]=O", "bond_dissociation_enthalpy_kj_per_mol": 451}
{"bond": "C-H", "radicals_formed": "C=Cc1[c]c(C(C)(C)C)cc(C(=O)OC)c1 + [H]", "bond_dissociation_enthalpy_kj_per_mol": 464}
{"bond": "C-H", "radicals_formed": "[CH]=Cc1cc(C(=O)OC)cc(C(C)(C)C)c1 + [H]", "bond_dissociation_enthalpy_kj_per_mol": 468}
{"bond": "C-H", "radicals_formed": "C=Cc1cc(C(=O)OC)[c]c(C(C)(C)C)c1 + [H]", "bond_dissociation_enthalpy_kj_per_mol": 471}
{"bond": "C-H", "radicals_formed": "C=Cc1[c]c(C(=O)OC)cc(C(C)(C)C)c1 + [H]", "bond_dissociation_enthalpy_kj_per_mol": 474}
{"bond": "C-C", "radicals_formed": "[CH]=C + COC(=O)c1c[c]cc(C(C)(C)C)c1", "bond_dissociation_enthalpy_kj_per_mol": 485}

**C=Cc1cc(C(=O)OC)cc(S(C)(=O)=O)c1**

{"bond": "C-S", "radicals_formed": "C=Cc1cc(C(=O)OC)cc([S](=O)=O)c1 + [CH3]", "bond_dissociation_enthalpy_kj_per_mol": 301}
{"bond": "C-S", "radicals_formed": "C=Cc1c[c]cc(C(=O)OC)c1 + C[S](=O)=O", "bond_dissociation_enthalpy_kj_per_mol": 346}
{"bond": "C-O", "radicals_formed": "C=Cc1cc(C([O])=O)cc(S(C)(=O)=O)c1 + [CH3]", "bond_dissociation_enthalpy_kj_per_mol": 372}
{"bond": "C-H", "radicals_formed": "[CH2]OC(=O)c1cc(C=C)cc(S(C)(=O)=O)c1 + [H]", "bond_dissociation_enthalpy_kj_per_mol": 416}
{"bond": "C-O", "radicals_formed": "C=Cc1cc([C]=O)cc(S(C)(=O)=O)c1 + C[O]", "bond_dissociation_enthalpy_kj_per_mol": 425}
{"bond": "C-H", "radicals_formed": "C=[C]c1cc(C(=O)OC)cc(S(C)(=O)=O)c1 + [H]", "bond_dissociation_enthalpy_kj_per_mol": 435}
{"bond": "C-H", "radicals_formed": "[CH2]S(=O)(=O)c1cc(C=C)cc(C(=O)OC)c1 + [H]", "bond_dissociation_enthalpy_kj_per_mol": 437}
{"bond": "C-C", "radicals_formed": "C=Cc1c[c]cc(S(C)(=O)=O)c1 + CO[C]=O", "bond_dissociation_enthalpy_kj_per_mol": 451}
{"bond": "C-H", "radicals_formed": "[CH]=Cc1cc(C(=O)OC)cc(S(C)(=O)=O)c1 + [H]", "bond_dissociation_enthalpy_kj_per_mol": 466}
{"bond": "C-H", "radicals_formed": "C=Cc1[c]c(C(=O)OC)cc(S(C)(=O)=O)c1 + [H]", "bond_dissociation_enthalpy_kj_per_mol": 476}
{"bond": "C-H", "radicals_formed": "C=Cc1[c]c(S(C)(=O)=O)cc(C(=O)OC)c1 + [H]", "bond_dissociation_enthalpy_kj_per_mol": 477}
{"bond": "C-H", "radicals_formed": "C=Cc1cc(C(=O)OC)[c]c(S(C)(=O)=O)c1 + [H]", "bond_dissociation_enthalpy_kj_per_mol": 484}
{"bond": "C-C", "radicals_formed": "[CH]=C + COC(=O)c1c[c]cc(S(C)(=O)=O)c1", "bond_dissociation_enthalpy_kj_per_mol": 489}

**C=Cc1cc(C)cc(CC)c1**

{"bond": "C-C", "radicals_formed": "[CH2]c1cc(C)cc(C=C)c1 + [CH3]", "bond_dissociation_enthalpy_kj_per_mol": 324}
{"bond": "C-H", "radicals_formed": "C=Cc1cc(C)cc([CH]C)c1 + [H]", "bond_dissociation_enthalpy_kj_per_mol": 365}
{"bond": "C-H", "radicals_formed": "[CH2]c1cc(C=C)cc(CC)c1 + [H]", "bond_dissociation_enthalpy_kj_per_mol": 374}
{"bond": "C-H", "radicals_formed": "[CH2]Cc1cc(C)cc(C=C)c1 + [H]", "bond_dissociation_enthalpy_kj_per_mol": 425}
{"bond": "C-C", "radicals_formed": "C=Cc1c[c]cc(C)c1 + [CH2]C", "bond_dissociation_enthalpy_kj_per_mol": 427}
{"bond": "C-C", "radicals_formed": "C=Cc1c[c]cc(CC)c1 + [CH3]", "bond_dissociation_enthalpy_kj_per_mol": 431}
{"bond": "C-H", "radicals_formed": "C=[C]c1cc(C)cc(CC)c1 + [H]", "bond_dissociation_enthalpy_kj_per_mol": 431}
{"bond": "C-H", "radicals_formed": "[CH]=Cc1cc(C)cc(CC)c1 + [H]", "bond_dissociation_enthalpy_kj_per_mol": 468}
{"bond": "C-H", "radicals_formed": "C=Cc1[c]c(CC)cc(C)c1 + [H]", "bond_dissociation_enthalpy_kj_per_mol": 470}
{"bond": "C-H", "radicals_formed": "C=Cc1[c]c(C)cc(CC)c1 + [H]", "bond_dissociation_enthalpy_kj_per_mol": 470}
{"bond": "C-H", "radicals_formed": "C=Cc1cc(C)[c]c(CC)c1 + [H]", "bond_dissociation_enthalpy_kj_per_mol": 472}
{"bond": "C-C", "radicals_formed": "[CH]=C + CCc1c[c]cc(C)c1", "bond_dissociation_enthalpy_kj_per_mol": 484}